Tautomers, computed (gas phase, 298.15 K, ±1.7 to 4 kJ/mol)

tautomer A	tautomer B	ΔH (A to B) (kJ/mol)	ΔG (A to B) (kJ/mol)	B at equilibrium (%)
CC(=O)C=C(O)c1ccccc1	CC(=O)CC(=O)c1ccccc1	12.8	11.1	1
CC(=O)C=C(O)c1ccccc1	C=C(O)CC(=O)c1ccccc1	59.0	60.8	<1
CC(=O)C=C(O)c1ccccc1	C=C(O)C=C(O)c1ccccc1	78.2	79.6	<1
CC(=O)C=C(O)c1ccccc1	CC(O)=CC(=O)c1ccccc1	-1.3	0.6	44
NC(=O)Nc1cccs1	N=C(O)Nc1cccs1	68.0	69.2	<1
NC(=O)Nc1cccs1	NC(O)=Nc1cccs1	44.2	47.0	<1
NC(=O)Nc1cccs1	N=C(O)N=C1CC=CS1	108.3	111.4	<1
NC(=O)Nc1cccs1	NC(=O)N=C1CC=CS1	35.4	35.9	<1
CC(C)n1cnnc1CCC(C=O)c1cc(OCBr)nnn1	CC(C)n1cnnc1CCC(=CO)c1cc(OCBr)nnn1	8.5	10.7	1
CC(C)n1cnnc1CCC(C=O)c1cc(OCBr)nnn1	CC(C)n1cnnc1C=CC(C=O)=C1C=C(OCBr)NNN1	102.7	101.2	<1
CC(C)n1cnnc1CCC(C=O)c1cc(OCBr)nnn1	CC(C)N1C=NNC1=CCC(C=O)=C1C=C(OCBr)N=NN1	122.3	121.8	<1
CC(C)n1cnnc1CCC(C=O)c1cc(OCBr)nnn1	CC(C)N1C=NNC1=CCC(=CO)c1cc(OCBr)nnn1	87.3	88.1	<1
N#Cc1cnc(O)cn1	N#Cc1c[nH]c(=O)cn1	6.5	5.8	9
COc1cc(Br)oc1O	COC1C=C(Br)OC1=O	-50.3	-48.0	>99
CSC(O)C(=O)OCC(C)(C)C	CSC(O)=C(O)OCC(C)(C)C	106.0	105.0	<1
CSC(O)C(=O)OCC(C)(C)C	CSC(=O)C(O)OCC(C)(C)C	27.7	26.3	<1